# Computed effects of one substituent (gas phase, 298.15 K, ±0.6 kcal/mol)

## Bond dissociation enthalpy

substituent: molecule; product; bond dissociation enthalpy (kcal/mol)
- hydroperoxy: CS(=O)(=O)Cc1cccc(OO)c1; CS(=O)(=O)[CH]c1cccc(OO)c1 + [H]; 92.1
- acetyl: CC(=O)c1cccc(CS(C)(=O)=O)c1; CC(=O)c1cccc([CH]S(C)(=O)=O)c1 + [H]; 92.7
- sulfooxy: CS(=O)(=O)Cc1cccc(OS(=O)(=O)O)c1; CS(=O)(=O)[CH]c1cccc(OS(=O)(=O)O)c1 + [H]; 96.1
- diazomethyl: CS(=O)(=O)Cc1cccc(C=[N+]=[N-])c1; CS(=O)(=O)[CH]c1cccc(C=[N+]=[N-])c1 + [H]; 92.1
- methylthio: CSc1cccc(CS(C)(=O)=O)c1; CSc1cccc([CH]S(C)(=O)=O)c1 + [H]; 92.5
- H: CS(=O)(=O)Cc1ccccc1; CS(=O)(=O)[CH]c1ccccc1 + [H]; 91.9
- oxiranyl: CS(=O)(=O)Cc1cccc(C2CO2)c1; CS(=O)(=O)[CH]c1cccc(C2CO2)c1 + [H]; 92.3
- azidocarbonyl: CS(=O)(=O)Cc1cccc(C(=O)N=[N+]=[N-])c1; CS(=O)(=O)[CH]c1cccc(C(=O)N=[N+]=[N-])c1 + [H]; 92.8
- dihydroxyboryl: CS(=O)(=O)Cc1cccc(B(O)O)c1; CS(=O)(=O)[CH]c1cccc(B(O)O)c1 + [H]; 91.8
- fluoro: CS(=O)(=O)Cc1cccc(F)c1; CS(=O)(=O)[CH]c1cccc(F)c1 + [H]; 92.0

- vinyl: C=Cc1cnc(C(C)=O)cn1; C=Cc1[c]nc(C(C)=O)cn1 + [H]; 106.8
- acetyl: CC(=O)c1cnc(C(C)=O)cn1; CC(=O)c1[c]nc(C(C)=O)cn1 + [H]; 109.5
- methoxycarbonyl: COC(=O)c1cnc(C(C)=O)cn1; COC(=O)c1[c]nc(C(C)=O)cn1 + [H]; 109.5
- acetoxy: CC(=O)Oc1cnc(C(C)=O)cn1; CC(=O)Oc1[c]nc(C(C)=O)cn1 + [H]; 108.3
- hydroxy: CC(=O)c1cnc(O)cn1; CC(=O)c1cnc(O)[c]n1 + [H]; 108.3
- chloro: CC(=O)c1cnc(Cl)cn1; CC(=O)c1cnc(Cl)[c]n1 + [H]; 109.0
- nitro: CC(=O)c1cnc([N+](=O)[O-])cn1; CC(=O)c1cnc([N+](=O)[O-])[c]n1 + [H]; 110.0
- methylsulfonyl: CC(=O)c1cnc(S(C)(=O)=O)cn1; CC(=O)c1cnc(S(C)(=O)=O)[c]n1 + [H]; 110.3
- cyano: CC(=O)c1cnc(C#N)cn1; CC(=O)c1cnc(C#N)[c]n1 + [H]; 109.1
- tert-butyl: CC(=O)c1cnc(C(C)(C)C)cn1; CC(=O)c1cnc(C(C)(C)C)[c]n1 + [H]; 106.4
- aminomethyl: CC(=O)c1cnc(CN)cn1; CC(=O)c1cnc(CN)[c]n1 + [H]; 107.2
- H: CC(=O)c1cnccn1; CC(=O)c1cnc[c]n1 + [H]; 107.9

## Deprotonation enthalpy

substituent: molecule; product; deprotonation enthalpy (kcal/mol)
- aminomethyl: NCCC(=O)C(=O)CCc1ccccc1; NCCC(=O)C(=O)[CH-]Cc1ccccc1; 347.2
- 2-thienyl: O=C(CCc1ccccc1)C(=O)Cc1cccs1; O=C([CH-]Cc1ccccc1)C(=O)Cc1cccs1; 344.7
- dimethylamino: CN(C)CC(=O)C(=O)CCc1ccccc1; CN(C)CC(=O)C(=O)[CH-]Cc1ccccc1; 347.1
- H: CC(=O)C(=O)CCc1ccccc1; CC(=O)C(=O)[CH-]Cc1ccccc1; 348.2
- acetamido: CC(=O)NCC(=O)C(=O)CCc1ccccc1; CC(=O)NCC(=O)C(=O)[CH-]Cc1ccccc1; 343.7
- cyano: N#CCC(=O)C(=O)CCc1ccccc1; N#CCC(=O)C(=O)[CH-]Cc1ccccc1; 339.1